Electron affinities of radicals, computed (gas phase, 298.15 K, from a machine-learned potential, ±0.5 kcal/mol)

{"radical": "CC(C)[C]1CC(O)CCC1=O", "anion": "CC(C)[C-]1CC(O)CCC1=O", "electron_affinity_kcal_per_mol": 42.9}
{"radical": "CC(C)C1CC([O])CCC1=O", "anion": "CC(C)C1CC([O-])CCC1=O", "electron_affinity_kcal_per_mol": 56.6}
{"radical": "CC(C)C1CC(O)C[CH]C1=O", "anion": "CC(C)C1CC(O)C[CH-]C1=O", "electron_affinity_kcal_per_mol": 43.4}